Computed tautomeric equilibria (isolated molecules, 298.15 K, ±2 kJ/mol)

tautomer A,tautomer B,ΔH (A to B) (kJ/mol),ΔG (A to B) (kJ/mol)
C=CC(C=O)OC,C=CC(=CO)OC,1.1,4.1
CC(=O)C1CC1NN,C=C(O)C1CC1NN,48.6,53.0
CC(=O)C1CC1NN,CC(O)=C1CC1NN,91.3,92.6
O=C(COO)NCCc1ccccc1,OOCC(O)=NCCc1ccccc1,67.0,66.1
CN(C)NC(=O)Nc1ccc(Cl)cc1,CN(C)NC(O)=Nc1ccc(Cl)cc1,65.3,65.8
CN(C)NC(=O)Nc1ccc(Cl)cc1,CN(C)N=C(O)Nc1ccc(Cl)cc1,47.5,47.7
C#Cc1csc(C(C)=O)n1,C#Cc1csc(C(=C)O)n1,39.6,43.1
CC(=O)NNC(=O)NC1CO1,C=C(O)NNC(O)=NC1CO1,139.3,144.1
CC(=O)NNC(=O)NC1CO1,CC(O)=NNC(=O)NC1CO1,25.7,29.8
CC(=O)NNC(=O)NC1CO1,C=C(O)NNC(=O)NC1CO1,92.2,94.9
CC(=O)NNC(=O)NC1CO1,C=C(O)NN=C(O)NC1CO1,140.0,143.6
CSc1nc2ccc(N)cc2[nH]1,CSc1nc2cc(N)ccc2[nH]1,1.3,0.9
CC(=O)Nc1cc(Br)cc(C=O)c1,C=C(O)Nc1cc(Br)cc(C=O)c1,100.6,103.1
CC(=O)Nc1cc(Br)cc(C=O)c1,CC(O)=Nc1cc(Br)cc(C=O)c1,40.6,43.2
C#CCCC(=O)OOC(C)=O,C#CCCC(=O)OOC(=C)O,97.6,102.0
C#CCCC(=O)OOC(C)=O,C#CCC=C(O)OOC(C)=O,91.0,93.0
NC(=O)c1ccnc(Cl)c1,N=C(O)c1ccnc(Cl)c1,47.9,49.5
FC(F)(F)CC=CS,FC(F)(F)CCC=S,6.3,8.4